Computed enthalpies of isomers (gas phase, 298.15 K)

C14H16O (±1 kJ/mol)

isomer: relative enthalpy (kJ/mol)
Cc1ccc([C@H]2C[C@H]2/C=C/[C@@H]2CO2)cc1: 0.0
Cc1ccc([C@H]2C[C@H]2/C=C/[C@H]2CO2)cc1: 0.1
Cc1ccc([C@H]2C[C@H]2/C=C\[C@H]2CO2)cc1: 6.4
Cc1ccc([C@H]2C[C@H]2/C=C\[C@@H]2CO2)cc1: 6.7

C9H16N2O4S2 (±3 kJ/mol)

CC(=O)N[C@H]1CSC[C@@H](C(N)=O)[C@@H]1S(C)(=O)=O: 0.0
CCOC(C)(C)NS(=O)(=O)c1cnc(OC)s1: 204.9
CCO/C(=N/O)[C@H](C)S[C@H]1[C@@H](SC)[C@@H]1[N+](=O)[O-]: 621.3

C9H17NO (±0.9 kJ/mol)

CN1CC[C@H]2CCOC[C@@H]2C1: 0.0
CN1CC[C@H]2CCOC[C@H]2C1: 6.9

C8H11ClO (±1.9 kJ/mol)

CC(=O)C1=CCC[C@H]1CCl: 0.0
CCC[C@H](Cl)c1ccco1: 29.7
C=CCCC(=O)/C=C/CCl: 97.0
CC(=O)[C@H]1C[C@@H]1/C=C/CCl: 101.7
COC[C@@H]1C=C[C@H](Cl)C=C1: 113.1
CC#C[C@H](Cl)CCC(C)=O: 124.7
CC(=O)CCC=C=CCCl: 132.8
C=CO[C@H](C=C)/C=C/CCl: 195.2
C=CC(C=C)O/C=C\CCl: 196.7
CC#C[C@H](Cl)CC[C@@H]1CO1: 251.4

C7H9NO3 (±0.9 kJ/mol)

NC(=O)[C@H](C=O)/C=C/[C@H]1CO1: 0.0
NC(=O)[C@H](C=O)/C=C\[C@@H]1CO1: 0.6
NC(=O)[C@H](C=O)/C=C/[C@@H]1CO1: 1.3
NC(=O)[C@H](C=O)/C=C\[C@H]1CO1: 1.8

C8H15NO2 (±0.9 kJ/mol)

CCC/C(=N\C[C@H]1CO1)OC: 0.0
CCC/C(=N/C[C@H]1CO1)OC: 20.5

C11H13NO (±1 kJ/mol)

NC(=O)[C@H]1CC[C@@H]1c1ccccc1: 0.0
NC(=O)[C@H]1CC[C@H]1c1ccccc1: 3.7

C6H9N2O4P (±1 kJ/mol)

CP(C)[C@H]1C(=O)NC(=O)[C@@H]1[N+](=O)[O-]: 0.0
CP(C)[C@H]1C(=O)NC(=O)[C@H]1[N+](=O)[O-]: 10.5